Enthalpies of isomers (calculated, gas phase, 298.15 K):

C9H16O (±0.02 eV)

| isomer | relative enthalpy (eV) |
| --- | --- |
| C=C(OCC)C1CCCC1 | 0.000 |
| C=C(C)[C@H]1O[C@@H]1C(C)(C)C | 0.594 |
| CC(C)C=C=CCCCO | 0.984 |

C6H11N (±0.014 eV)

| isomer | relative enthalpy (eV) |
| --- | --- |
| N[C@H]1CC=CCC1 | 0.000 |
| N[C@H]1C=CCCC1 | 0.044 |
| CC[C@H]1C=C(N)C1 | 0.870 |
| CC[C@H]1C=C1CN | 2.180 |
| C[C@H]1C=C1N(C)C | 2.417 |
| CC1=C[C@H]1N(C)C | 2.476 |

C12H20N4O2S2 (±0.013 eV)

| isomer | relative enthalpy (eV) |
| --- | --- |
| O=S(=O)(N[C@H]1CCC[C@H]2CCCC[C@@H]2C1)c1nnns1 | 0.000 |
| O=S(=O)(N[C@H]1CCC[C@@H]2CCCC[C@H]2C1)c1nnns1 | 0.005 |
| O=S(=O)(N[C@H]1CCC[C@H]2CCCC[C@H]2C1)c1nnns1 | 0.051 |
| O=S(=O)(N[C@H]1CCC[C@@H]2CCCC[C@@H]2C1)c1nnns1 | 0.075 |

C6H8N4O3 (±0.02 eV)

| isomer | relative enthalpy (eV) |
| --- | --- |
| CC(=O)NCC(=O)CC(=O)N=[N+]=[N-] | 0.000 |
| COc1cc(CN)nc([N+](=O)[O-])n1 | 2.013 |

C13H24F3N3O2 (±0.013 eV)

| isomer | relative enthalpy (eV) |
| --- | --- |
| C[C@H]1CCC[C@](O)(N(C)C)C[C@]2(OC(F)(F)F)CNN[C@H]12 | 0.000 |
| C[C@H]1CCC[C@](O)(N(C)C)C[C@]2(OC(F)(F)F)CNN[C@@H]12 | 0.047 |
| C[C@H]1CCC[C@](O)(N(C)C)C[C@@]2(OC(F)(F)F)CNN[C@@H]12 | 0.096 |
| C[C@H]1CCC[C@@](O)(N(C)C)C[C@]2(OC(F)(F)F)CNN[C@H]12 | 0.101 |

C5H9ClN2O (±0.008 eV)

| isomer | relative enthalpy (eV) |
| --- | --- |
| O/N=C/[C@H]1CCN[C@H]1Cl | 0.000 |
| O/N=C\[C@H]1CCN[C@H]1Cl | 0.024 |
| O/N=C\[C@H]1CCN[C@@H]1Cl | 0.025 |
| O/N=C/[C@H]1CCN[C@@H]1Cl | 0.117 |

C11H16O2 (±0.01 eV)

| isomer | relative enthalpy (eV) |
| --- | --- |
| CC(C)(C)/C=C/OCc1ccco1 | 0.000 |
| CC(C)(C)/C=C\OCc1ccco1 | 0.072 |

C5H9NO2 (±0.016 eV)

| isomer | relative enthalpy (eV) |
| --- | --- |
| C[C@H]1C[C@@H](N)OC1=O | 0.000 |
| CNC(=O)CC(C)=O | 0.185 |
| C/C=C/OCC(N)=O | 0.983 |
| CC(=O)C/C=N/CO | 1.358 |